A relaxed molecule: calculated positions (Å); atoms in the order of the SMILES, hydrogens last

27
C11H13NO2
C -0.58 1.16 3.44
C 0.30 0.78 2.51
C -0.10 0.20 1.19
O 0.58 -1.04 1.07
C 0.14 -1.90 0.09
C -0.80 -1.64 -0.82
O -1.24 -2.51 -1.77
C -0.63 -3.78 -1.78
C 0.26 1.16 0.08
C 1.47 1.06 -0.61
C 1.76 2.01 -1.59
N 0.95 3.02 -1.91
C -0.20 3.10 -1.25
C -0.59 2.21 -0.25
H -0.26 1.60 4.37
H -1.65 1.04 3.28
H 1.36 0.90 2.67
H -1.18 0.03 1.18
H 0.67 -2.83 0.15
H -1.31 -0.69 -0.90
H -1.09 -4.34 -2.58
H 0.45 -3.69 -1.96
H -0.79 -4.29 -0.83
H 2.16 0.26 -0.40
H 2.69 1.95 -2.13
H -0.85 3.92 -1.52
H -1.53 2.33 0.25

Bonds of each atom but hydrogen, with their lengths:
C1: C2 1.34, H15 1.08, H16 1.09
C2: C1 1.34, C3 1.50, H17 1.08
C3: C2 1.50, O4 1.42, C9 1.51, H18 1.09
O4: C3 1.42, C5 1.38
C5: O4 1.38, C6 1.33, H19 1.07
C6: C5 1.33, O7 1.36, H20 1.08
O7: C6 1.36, C8 1.41
C8: O7 1.41, H21 1.08, H22 1.10, H23 1.09
C9: C3 1.51, C10 1.40, C14 1.39
C10: C9 1.40, C11 1.40, H24 1.08
C11: C10 1.40, N12 1.33, H25 1.08
N12: C11 1.33, C13 1.33
C13: N12 1.33, C14 1.39, H26 1.08
C14: C9 1.39, C13 1.39, H27 1.07

Double bonds: C1=C2, C5=C6
Aromatic bonds: C9:C10, C9:C14, C10:C11, C11:N12, N12:C13, C13:C14

SMILES: C=C[C@H](O/C=C/OC)c1ccncc1